Reaction thermochemistry (computed, gas phase, 298.15 K, from a machine-learned potential, ±0.5 kcal/mol)

{"reaction": "CC(=O)CC=NN + hydroxylamine (NO) → CC(CC=NN)=NO + water (O)", "reaction_enthalpy_kcal_per_mol": -10.4, "gibbs_energy_of_reaction_kcal_per_mol": -9.3}
{"reaction": "CC(=O)CC=NN + methylamine (CN) → CN=C(C)CC=NN + water (O)", "reaction_enthalpy_kcal_per_mol": -0.9, "gibbs_energy_of_reaction_kcal_per_mol": 0.0}
{"reaction": "CC(C)(C)C=NN + methane (C) → ethane (CC) + CC(C)C=NN", "reaction_enthalpy_kcal_per_mol": 5.1, "gibbs_energy_of_reaction_kcal_per_mol": 3.8}
{"reaction": "CC(C)(C)C=NN + hydrogen ([H][H]) → CC(C)(C)CNN", "reaction_enthalpy_kcal_per_mol": -14.8, "gibbs_energy_of_reaction_kcal_per_mol": -6.0}
{"reaction": "CCC=NN + chlorine (ClCl) → NN=CCCCl + hydrogen chloride (Cl)", "reaction_enthalpy_kcal_per_mol": -28.7, "gibbs_energy_of_reaction_kcal_per_mol": -28.4}
{"reaction": "CCC=NN + hydrogen ([H][H]) → CCCNN", "reaction_enthalpy_kcal_per_mol": -14.8, "gibbs_energy_of_reaction_kcal_per_mol": -6.2}
{"reaction": "COC(=O)C=NN + hydrogen ([H][H]) → COC(=O)CNN", "reaction_enthalpy_kcal_per_mol": -15.1, "gibbs_energy_of_reaction_kcal_per_mol": -6.8}
{"reaction": "COC(=O)C=NN + methane (C) → CC=NN + methyl formate (COC=O)", "reaction_enthalpy_kcal_per_mol": 9.9, "gibbs_energy_of_reaction_kcal_per_mol": 7.5}